Reaction thermochemistry, calculated (gas phase, 298.15 K, from a machine-learned potential, ±0.6 kcal/mol)

{"reaction": "CCS(=O)(=O)NCC(N)=O + water, O = CCS(=O)(=O)NCC(=O)O + ammonia, N", "heat_of_reaction_kcal_per_mol": 1.9, "delta_g_kcal_per_mol": 1.8, "log10_k": -1.3}
{"reaction": "CCS(=O)(=O)NCC(N)=O + chlorine, ClCl = CC(Cl)S(=O)(=O)NCC(N)=O + hydrogen chloride, Cl", "heat_of_reaction_kcal_per_mol": -26.2, "delta_g_kcal_per_mol": -25.8, "log10_k": 18.9}
{"reaction": "CCS(=O)(=O)NCC(N)=O + methane, C = acetamide, CC(N)=O + CCS(=O)(=O)NC", "heat_of_reaction_kcal_per_mol": 4.6, "delta_g_kcal_per_mol": 0.3, "log10_k": -0.2}
{"reaction": "CCS(=O)(=O)NCC(N)=O + chlorine, ClCl = NC(=O)CNS(=O)(=O)CCCl + hydrogen chloride, Cl", "heat_of_reaction_kcal_per_mol": -26.9, "delta_g_kcal_per_mol": -26.6, "log10_k": 19.5}
{"reaction": "CCS(=O)(=O)NCC=O + hydrogen cyanide, C#N = CCS(=O)(=O)NCC(O)C#N", "heat_of_reaction_kcal_per_mol": -13.9, "delta_g_kcal_per_mol": -2.0, "log10_k": 1.5}
{"reaction": "CCS(=O)(=O)NCC=O + methanol, CO = CCS(=O)(=O)NCC(O)OC", "heat_of_reaction_kcal_per_mol": -15.2, "delta_g_kcal_per_mol": -1.6, "log10_k": 1.2}
{"reaction": "CCS(=O)(=O)NCC=O + methylamine, CN = CCS(=O)(=O)NCC=NC + water, O", "heat_of_reaction_kcal_per_mol": -6.2, "delta_g_kcal_per_mol": -4.3, "log10_k": 3.2}
{"reaction": "CCS(=O)(=O)NCC=O + water, O = CCS(=O)(=O)NCC(O)O", "heat_of_reaction_kcal_per_mol": -10.5, "delta_g_kcal_per_mol": 1.5, "log10_k": -1.1}